Conformers (calculated, isolated molecules, atoms numbered as in the SMILES, hydrogens last, ±0.1 kcal/mol)

CC1CCNCC1

| conformer | shape | ΔE (kcal/mol) |
| --- | --- | --- |
| 1 | C1 on C2 equatorial | 0.00 |
| 2 | C1 on C2 equatorial | 0.65 |
| 3 | C1 on C2 axial | 2.00 |
| 4 | differs in other angles | 6.66 |

COC(=O)C[C@](O)(OC)[C@H]1CO1

| conformer | shape | ΔE (kcal/mol) |
| --- | --- | --- |
| 1 | C1-O2-C3-O4 0°; O2-C3-C5-C6 138°; C3-C5-C6-O7 58°; C5-C6-O7-H18 -41°; C5-C6-O8-C9 177°; hydrogen bond O7-H···O4 1.89 Å | 0.00 |
| 2 | C1-O2-C3-O4 -4°; O2-C3-C5-C6 -124°; C3-C5-C6-O7 -53°; C5-C6-O7-H18 27°; C5-C6-O8-C9 175°; hydrogen bond O7-H···O4 1.88 Å | 1.69 |
| 3 | C1-O2-C3-O4 -2°; O2-C3-C5-C6 -55°; C3-C5-C6-O7 69°; C5-C6-O7-H18 -42°; C5-C6-O8-C9 -180° | 2.32 |
| 4 | C1-O2-C3-O4 -1°; O2-C3-C5-C6 -109°; C3-C5-C6-O7 176°; C5-C6-O7-H18 165°; C5-C6-O8-C9 64°; hydrogen bond O7-H···O12 2.25 Å | 2.66 |

C#C[C@H](C=C)OC(C)=N

| conformer | shape | ΔE (kcal/mol) |
| --- | --- | --- |
| 1 | C2-C3-C4-C5 2°; C2-C3-O6-C7 -153°; C3-O6-C7-C8 179° | 0.00 |
| 2 | C2-C3-C4-C5 -125°; C2-C3-O6-C7 -80°; C3-O6-C7-C8 178° | 0.69 |
| 3 | C2-C3-C4-C5 -121°; C2-C3-O6-C7 -145°; C3-O6-C7-C8 -179° | 1.00 |
| 4 | C2-C3-C4-C5 5°; C2-C3-O6-C7 -72°; C3-O6-C7-C8 -176° | 2.31 |
| 5 | C2-C3-C4-C5 -125°; C2-C3-O6-C7 -72°; C3-O6-C7-C8 -176° | 2.75 |

COCNC(=O)Cc1ccc(C#N)cc1

| conformer | shape | ΔE (kcal/mol) |
| --- | --- | --- |
| 1 | C1-O2-C3-N4 69°; O2-C3-N4-C5 -99°; C3-N4-C5-O6 -9°; N4-C5-C7-C8 -93°; C5-C7-C8-C9 -62° | 0.00 |
| 2 | C1-O2-C3-N4 -70°; O2-C3-N4-C5 103°; C3-N4-C5-O6 0°; N4-C5-C7-C8 -66°; C5-C7-C8-C9 -65° | 0.83 |
| 3 | C1-O2-C3-N4 67°; O2-C3-N4-C5 72°; C3-N4-C5-O6 -177°; N4-C5-C7-C8 81°; C5-C7-C8-C9 48° | 1.82 |
| 4 | C1-O2-C3-N4 180°; O2-C3-N4-C5 -74°; C3-N4-C5-O6 172°; N4-C5-C7-C8 -79°; C5-C7-C8-C9 -47° | 2.86 |

ONc1cc(/C=N\c2cccnc2)cc2cncnc12

| conformer | shape | ΔE (kcal/mol) |
| --- | --- | --- |
| 1 | H21-O1-N2-C3 -118°; O1-N2-C3-C4 28°; C4-C5-C6-N7 21°; C6-N7-C8-C9 -118° | 0.00 |
| 2 | H21-O1-N2-C3 119°; O1-N2-C3-C4 -30°; C4-C5-C6-N7 -32°; C6-N7-C8-C9 -65° | 0.25 |
| 3 | H21-O1-N2-C3 121°; O1-N2-C3-C4 -32°; C4-C5-C6-N7 25°; C6-N7-C8-C9 66° | 0.28 |
| 4 | H21-O1-N2-C3 -126°; O1-N2-C3-C4 30°; C4-C5-C6-N7 -150°; C6-N7-C8-C9 -123° | 0.52 |
| 5 | H21-O1-N2-C3 125°; O1-N2-C3-C4 -31°; C4-C5-C6-N7 149°; C6-N7-C8-C9 -64° | 0.65 |

CS(=O)(=O)[C@H]1CC[C@H](c2ccncc2)C1=O

| conformer | shape | ΔE (kcal/mol) |
| --- | --- | --- |
| 1 | C1-S2-C5-C6 175°; C7-C8-C9-C10 178° | 0.00 |
| 2 | C1-S2-C5-C6 176°; C7-C8-C9-C10 -9° | 0.22 |
| 3 | C1-S2-C5-C6 176°; C7-C8-C9-C10 -103° | 1.14 |
| 4 | C1-S2-C5-C6 60°; C7-C8-C9-C10 178° | 4.22 |